**Conformers, calculated (isolated molecules, atoms numbered as in the SMILES, hydrogens last, from a machine-learned potential, ±0.4 kJ/mol)**

O=C(/C=C\O)CCCl

{"conformer": "1", "shape": "O1-C2-C3-C4 0°; C3-C4-O5-H11 0°; O1-C2-C6-C7 -1°; C2-C6-C7-Cl8 180°; hydrogen bond O5-H···O1 1.70 Å", "energy_above_the_lowest_kj_per_mol": 0.0}
{"conformer": "2", "shape": "O1-C2-C3-C4 0°; C3-C4-O5-H11 0°; O1-C2-C6-C7 -35°; C2-C6-C7-Cl8 -70°; hydrogen bond O5-H···O1 1.68 Å", "energy_above_the_lowest_kj_per_mol": 1.2}
{"conformer": "3", "shape": "O1-C2-C3-C4 -1°; C3-C4-O5-H11 0°; O1-C2-C6-C7 126°; C2-C6-C7-Cl8 -61°; hydrogen bond O5-H···O1 1.68 Å", "energy_above_the_lowest_kj_per_mol": 6.9}

S[C@H](c1ccccc1)[C@@H]1CO1

{"conformer": "1", "shape": "H12-S1-C2-C3 173°; S1-C2-C3-C4 -63°; S1-C2-C9-C10 27°", "energy_above_the_lowest_kj_per_mol": 0.0}
{"conformer": "2", "shape": "H12-S1-C2-C3 79°; S1-C2-C3-C4 -55°; S1-C2-C9-C10 142°", "energy_above_the_lowest_kj_per_mol": 1.7}
{"conformer": "3", "shape": "H12-S1-C2-C3 176°; S1-C2-C3-C4 -53°; S1-C2-C9-C10 -91°", "energy_above_the_lowest_kj_per_mol": 2.6}
{"conformer": "4", "shape": "H12-S1-C2-C3 -42°; S1-C2-C3-C4 130°; S1-C2-C9-C10 -85°", "energy_above_the_lowest_kj_per_mol": 4.2}
{"conformer": "5", "shape": "H12-S1-C2-C3 178°; S1-C2-C3-C4 125°; S1-C2-C9-C10 146°", "energy_above_the_lowest_kj_per_mol": 6.2}

C=C[C@H](OC/C=C\Cl)P(C)C

{"conformer": "1", "shape": "C1-C2-C3-O4 12°; C2-C3-O4-C5 82°; C3-O4-C5-C6 77°; O4-C5-C6-C7 -116°; C2-C3-P9-C10 77°", "energy_above_the_lowest_kj_per_mol": 0.0}
{"conformer": "2", "shape": "C1-C2-C3-O4 12°; C2-C3-O4-C5 79°; C3-O4-C5-C6 -172°; O4-C5-C6-C7 135°; C2-C3-P9-C10 77°", "energy_above_the_lowest_kj_per_mol": 2.4}
{"conformer": "3", "shape": "C1-C2-C3-O4 -127°; C2-C3-O4-C5 76°; C3-O4-C5-C6 77°; O4-C5-C6-C7 -118°; C2-C3-P9-C10 -70°", "energy_above_the_lowest_kj_per_mol": 2.7}
{"conformer": "4", "shape": "C1-C2-C3-O4 -128°; C2-C3-O4-C5 70°; C3-O4-C5-C6 178°; O4-C5-C6-C7 -145°; C2-C3-P9-C10 72°", "energy_above_the_lowest_kj_per_mol": 6.9}
{"conformer": "5", "shape": "C1-C2-C3-O4 6°; C2-C3-O4-C5 107°; C3-O4-C5-C6 -72°; O4-C5-C6-C7 -128°; C2-C3-P9-C10 176°", "energy_above_the_lowest_kj_per_mol": 9.0}

C=C(C)/C=C\OCC(=C)S

{"conformer": "1", "shape": "C1-C2-C4-C5 179°; C4-C5-O6-C7 174°; C5-O6-C7-C8 66°; O6-C7-C8-C9 -132°; C7-C8-S10-H22 -25°", "energy_above_the_lowest_kj_per_mol": 0.0}
{"conformer": "2", "shape": "C1-C2-C4-C5 180°; C4-C5-O6-C7 -169°; C5-O6-C7-C8 -169°; O6-C7-C8-C9 -129°; C7-C8-S10-H22 -33°", "energy_above_the_lowest_kj_per_mol": 3.0}
{"conformer": "3", "shape": "C1-C2-C4-C5 -178°; C4-C5-O6-C7 -161°; C5-O6-C7-C8 69°; O6-C7-C8-C9 -128°; C7-C8-S10-H22 175°", "energy_above_the_lowest_kj_per_mol": 4.8}
{"conformer": "4", "shape": "C1-C2-C4-C5 -179°; C4-C5-O6-C7 170°; C5-O6-C7-C8 -78°; O6-C7-C8-C9 -6°; C7-C8-S10-H22 174°", "energy_above_the_lowest_kj_per_mol": 5.4}
{"conformer": "5", "shape": "C1-C2-C4-C5 180°; C4-C5-O6-C7 171°; C5-O6-C7-C8 176°; O6-C7-C8-C9 -3°; C7-C8-S10-H22 175°", "energy_above_the_lowest_kj_per_mol": 9.0}

C=C[C@H](CCO)n1ccc(C#Cc2nnn[nH]2)n1

{"conformer": "1", "shape": "C1-C2-C3-C4 -120°; C2-C3-C4-C5 -175°; C3-C4-C5-O6 -53°; C4-C5-O6-H27 81°; C2-C3-N7-C8 37°; hydrogen bond O6-H···N18 2.12 Å", "energy_above_the_lowest_kj_per_mol": 0.0}
{"conformer": "2", "shape": "C1-C2-C3-C4 -113°; C2-C3-C4-C5 -178°; C3-C4-C5-O6 -58°; C4-C5-O6-H27 -179°; C2-C3-N7-C8 -118°", "energy_above_the_lowest_kj_per_mol": 1.1}
{"conformer": "3", "shape": "C1-C2-C3-C4 -113°; C2-C3-C4-C5 179°; C3-C4-C5-O6 -57°; C4-C5-O6-H27 -74°; C2-C3-N7-C8 -123°", "energy_above_the_lowest_kj_per_mol": 4.3}
{"conformer": "4", "shape": "C1-C2-C3-C4 -7°; C2-C3-C4-C5 -178°; C3-C4-C5-O6 -57°; C4-C5-O6-H27 -180°; C2-C3-N7-C8 -120°", "energy_above_the_lowest_kj_per_mol": 5.4}
{"conformer": "5", "shape": "C1-C2-C3-C4 2°; C2-C3-C4-C5 169°; C3-C4-C5-O6 75°; C4-C5-O6-H27 -74°; C2-C3-N7-C8 41°; hydrogen bond O6-H···N18 2.06 Å", "energy_above_the_lowest_kj_per_mol": 6.0}